Bond lengths and angles (computed, gas phase, atoms numbered as in the SMILES, hydrogens last)

CCO[C@@]1(C)C[C@@]2(F)CCN[C@@](Cl)(CN)[C@@]2(OC(F)(F)F)C1

bond      length (Å)
C1-C2     1.514
C2-O3     1.423
O3-C4     1.428
C4-C5     1.520
C4-C6     1.536
C6-C7     1.520
C7-F8     1.383
C7-C9     1.519
C9-C10    1.515
C10-N11   1.454
N11-C12   1.409
C12-Cl13  1.869
C12-C14   1.529
C14-N15   1.459
C12-C16   1.546
C16-O17   1.445
O17-C18   1.335
C18-F19   1.342
C18-F20   1.328
C18-F21   1.333
C16-C22   1.534
C22-C4    1.555
C16-C7    1.555
C1-H23    1.089
C1-H24    1.088
C1-H25    1.090
C2-H26    1.092
C2-H27    1.092
C5-H28    1.090
C5-H29    1.090
C5-H30    1.090
C6-H31    1.088
C6-H32    1.088
C9-H33    1.090
C9-H34    1.090
C10-H35   1.094
C10-H36   1.088
N11-H37   1.012
C14-H38   1.090
C14-H39   1.087
N15-H40   1.010
N15-H41   1.012
C22-H42   1.088
C22-H43   1.084

angle      value (degrees)
C1-C2-O3   110.7
C2-O3-C4   116.0
O3-C4-C5   110.9
O3-C4-C6   105.8
O3-C4-C22  110.8
C5-C4-C6   111.5
C5-C4-C22  112.4
C6-C4-C22  105.0
C4-C6-C7   105.5
C6-C7-F8   110.7
C6-C7-C9   112.5
C6-C7-C16  102.9
F8-C7-C9   107.7
F8-C7-C16  110.9

CCO[C@@]1(C)C[C@@]2(F)CCN[C@@](Cl)(CN)[C@]2(OC(F)(F)F)C1

bond      length (Å)
C1-C2     1.510
C2-O3     1.415
O3-C4     1.426
C4-C5     1.521
C4-C6     1.550
C6-C7     1.512
C7-F8     1.412
C7-C9     1.508
C9-C10    1.528
C10-N11   1.454
N11-C12   1.390
C12-Cl13  1.915
C12-C14   1.526
C14-N15   1.456
C12-C16   1.544
C16-O17   1.465
O17-C18   1.337
C18-F19   1.331
C18-F20   1.340
C18-F21   1.329
C16-C22   1.524
C22-C4    1.559
C16-C7    1.546
C1-H23    1.088
C1-H24    1.088
C1-H25    1.089
C2-H26    1.095
C2-H27    1.094
C5-H28    1.089
C5-H29    1.090
C5-H30    1.090
C6-H31    1.084
C6-H32    1.089
C9-H33    1.086
C9-H34    1.090
C10-H35   1.094
C10-H36   1.088
N11-H37   1.010
C14-H38   1.087
C14-H39   1.093
N15-H40   1.011
N15-H41   1.009
C22-H42   1.085
C22-H43   1.087

angle      value (degrees)
C1-C2-O3   107.2
C2-O3-C4   116.5
O3-C4-C5   111.7
O3-C4-C6   104.6
O3-C4-C22  112.1
C5-C4-C6   111.8
C5-C4-C22  110.8
C6-C4-C22  105.5
C4-C6-C7   104.6
C6-C7-F8   104.4
C6-C7-C9   123.5
C6-C7-C16  103.4
F8-C7-C9   104.7
F8-C7-C16  104.4

CN(C)c1cc2cccc(C(C)(C)C)c2[nH]1

bond     length (Å)
C1-N2    1.458
N2-C3    1.450
N2-C4    1.393
C4:C5    1.368
C5:C6    1.436
C6:C7    1.397
C7:C8    1.382
C8:C9    1.403
C9:C10   1.393
C10-C11  1.525
C11-C12  1.534
C11-C13  1.534
C11-C14  1.528
C10:C15  1.404
C15:N16  1.387
N16:C4   1.380
C15:C6   1.413
C1-H17   1.087
C1-H18   1.088
C1-H19   1.097
C3-H20   1.087
C3-H21   1.098
C3-H22   1.088
C5-H23   1.075
C7-H24   1.081
C8-H25   1.081
C9-H26   1.079
C12-H27  1.089
C12-H28  1.091
C12-H29  1.090
C13-H30  1.089
C13-H31  1.091
C13-H32  1.090
C14-H33  1.090
C14-H34  1.090
C14-H35  1.091
N16-H36  1.001

angle       value (degrees)
C1-N2-C3    111.5
C1-N2-C4    114.6
C3-N2-C4    113.2
N2-C4-C5    131.3
N2-C4-N16   119.1
C5-C4-N16   109.6
C4-C5-C6    106.7
C5-C6-C7    132.8
C5-C6-C15   107.6
C7-C6-C15   119.6
C6-C7-C8    118.2
C7-C8-C9    121.2
C8-C9-C10   122.7
C9-C10-C11  122.5

NN[C@@H]1C[C@@H](C(=O)Nc2ccccc2Cl)CC1(F)F

bond      length (Å)
N1-N2     1.423
N2-C3     1.447
C3-C4     1.522
C4-C5     1.557
C5-C6     1.520
C6=O7     1.216
C6-N8     1.368
N8-C9     1.399
C9:C10    1.397
C10:C11   1.389
C11:C12   1.389
C12:C13   1.389
C13:C14   1.385
C14-Cl15  1.738
C5-C16    1.542
C16-C17   1.509
C17-F18   1.377
C17-F19   1.355
C17-C3    1.526
C14:C9    1.401
N1-H20    1.011
N1-H21    1.009
N2-H22    1.010
C3-H23    1.094
C4-H24    1.088
C4-H25    1.089
C5-H26    1.089
N8-H27    1.006
C10-H28   1.076
C11-H29   1.080
C12-H30   1.080
C13-H31   1.080
C16-H32   1.088
C16-H33   1.086

angle      value (degrees)
N1-N2-C3   118.1
N2-C3-C4   115.3
N2-C3-C17  119.4
C4-C3-C17  101.6
C3-C4-C5   104.4
C4-C5-C6   108.6
C4-C5-C16  106.1
C6-C5-C16  111.3
C5-C6-O7   122.3
C5-C6-N8   113.2
O7-C6-N8   124.4
C6-N8-C9   128.6
N8-C9-C10  123.7
N8-C9-C14  118.2